Calculated isomers (gas phase, 298.15 K)

**C9H11N9O (±3 kJ/mol)**

isomer	ΔH relative to the lowest isomer listed (kJ/mol)
CN(C)Cc1[nH]nc(C#N)c1C(=O)n1nnc(N)n1	0.0
NNc1cc2[nH]nnc2c(OCCc2cnn[nH]2)n1	38.7

**C6H6O3 (±0.8 kJ/mol)**

isomer	ΔH relative to the lowest isomer listed (kJ/mol)
CC#C[C@H]1O[C@H]1C(=O)O	0.0
CC#C[C@H]1O[C@@H]1C(=O)O	1.6

**C10H18O (±0.9 kJ/mol)**

isomer	ΔH relative to the lowest isomer listed (kJ/mol)
C=CC[C@H]1CC[C@H](COC)C1	0.0
C=CC[C@H]1CC[C@@H](COC)C1	0.6

**C15H22N4O2 (±1.3 kJ/mol)**

isomer	ΔH relative to the lowest isomer listed (kJ/mol)
CC(C)(C)c1cnnnc1C(=O)O[C@H]1NC[C@@H]2CCC[C@@H]21	0.0
CC(C)(C)c1cnnnc1C(=O)O[C@H]1NC[C@H]2CCC[C@H]21	7.3
CC(C)(C)c1cnnnc1C(=O)O[C@H]1NC[C@@H]2CCC[C@H]21	43.0
CC(C)(C)c1cnnnc1C(=O)O[C@H]1NC[C@H]2CCC[C@@H]21	51.7

**C12H16OSi (±3 kJ/mol)**

isomer	ΔH relative to the lowest isomer listed (kJ/mol)
C[Si](C)(C)C(=C=O)Cc1ccccc1	0.0
C[Si](C)(C)c1cccc(/C=C/C=O)c1	10.8
Cc1ccc([C@H]2CC[C@@H]([SiH3])C2=O)cc1	63.4
C[Si](C)(C)C#CCOc1ccccc1	131.4
[SiH3][C@H]1CCC=C[C@H]1Oc1ccccc1	154.4
COc1ccc(C2=CCC[C@H]2[SiH3])cc1	157.4
COc1ccc([C@H]2CCC=C2[SiH3])cc1	163.2
C#Cc1ccccc1OC[Si](C)(C)C	164.7
C=C[C@H](Cc1ccccc1)O/C=C/[SiH3]	219.5
C=C[C@H]([SiH3])O/C=C\c1ccc(C)cc1	232.0
COc1ccc(/C=C/[C@H]2C[C@@H]2[SiH3])cc1	245.4
C=C[C@H]([SiH3])OC/C=C/c1ccccc1	256.4

**C6H9F2NO (±0.8 kJ/mol)**

isomer	ΔH relative to the lowest isomer listed (kJ/mol)
CC(=O)NC/C=C/C(F)F	0.0
CC(=O)NC/C=C\C(F)F	5.6